Proton affinities, calculated (isolated molecules, 298.15 K, ±1.9 kJ/mol)

O=[N+]([O-])c1cnccn1

ion formed: atom, proton affinity (kJ/mol)
O=[N+]([O-])c1c[nH+]ccn1: N, 821
O=[N+]([O-])c1cncc[nH+]1: N, 820

OCc1cnc(S)cn1

OCc1cnc(S)c[nH+]1: N, 910
OCc1c[nH+]c(S)cn1: N, 894
OCc1cnc([SH2+])cn1: S, 766

Oc1cnc(Br)cn1

Oc1c[nH+]c(Br)cn1: N, 862
Oc1cnc(Br)c[nH+]1: N, 846
[OH2+]c1cnc(Br)cn1: O, 688

Oc1cnc(Cl)cn1

Oc1c[nH+]c(Cl)cn1: N, 858
Oc1cnc(Cl)c[nH+]1: N, 844
[OH2+]c1cnc(Cl)cn1: O, 687

Oc1cnccn1

Oc1c[nH+]ccn1: N, 883
Oc1cncc[nH+]1: N, 864
[OH2+]c1cnccn1: O, 701

Sc1cnc(Br)cn1

Sc1c[nH+]c(Br)cn1: N, 861
Sc1cnc(Br)c[nH+]1: N, 857
[SH2+]c1cnc(Br)cn1: S, 744

Sc1cnccn1

Sc1c[nH+]ccn1: N, 881
Sc1cncc[nH+]1: N, 874
[SH2+]c1cnccn1: S, 752

c1cnc(C2CC2)cn1

c1c[nH+]cc(C2CC2)n1: N, 905
c1c[nH+]c(C2CC2)cn1: N, 901